Proton affinities, calculated (isolated molecules, 298.15 K, from a machine-learned potential, ±1.9 kJ/mol)

CN(C)CC(F)C(=O)O:

| ion formed | atom | proton affinity (kJ/mol) |
| --- | --- | --- |
| C[NH+](C)CC(F)C(=O)O | N | 943.3 |

CN(C)CCC(=O)O:

| ion formed | atom | proton affinity (kJ/mol) |
| --- | --- | --- |
| C[NH+](C)CCC(=O)O | N | 972.1 |

COC(CC=O)C(=O)O:

| ion formed | atom | proton affinity (kJ/mol) |
| --- | --- | --- |
| COC(CC=O)C(O)=[OH+] | O | 858.1 |
| COC(CC=[OH+])C(=O)O | O | 852.1 |
| C[OH+]C(CC=O)C(=O)O | O | 836.8 |

COC(CCN)C(=O)O:

| ion formed | atom | proton affinity (kJ/mol) |
| --- | --- | --- |
| COC(CC[NH3+])C(=O)O | N | 967.8 |

COCC(N)C(=O)O:

| ion formed | atom | proton affinity (kJ/mol) |
| --- | --- | --- |
| COCC([NH3+])C(=O)O | N | 922.7 |
| COCC(N)C(O)=[OH+] | O | 874.1 |

CP(C)CCC(=O)O:

| ion formed | atom | proton affinity (kJ/mol) |
| --- | --- | --- |
| C[PH+](C)CCC(=O)O | P | 972.4 |

N#CCC(N)C(=O)O:

| ion formed | atom | proton affinity (kJ/mol) |
| --- | --- | --- |
| N#CCC([NH3+])C(=O)O | N | 867.3 |
| [NH+]#CCC(N)C(=O)O | N | 803.4 |

NC(CCl)C(=O)O:

| ion formed | atom | proton affinity (kJ/mol) |
| --- | --- | --- |
| [NH3+]C(CCl)C(=O)O | N | 891.6 |